Calculated bond lengths and angles (isolated molecules, atoms numbered as in the SMILES, hydrogens last):

CC(C)(C)C(=O)/C=C/[C@@H](O)F:

bond: length (Å)
- C1-C2: 1.522
- C2-C3: 1.533
- C2-C4: 1.532
- C2-C5: 1.525
- C5=O6: 1.214
- C5-C7: 1.495
- C7=C8: 1.332
- C8-C9: 1.491
- C9-O10: 1.377
- C9-F11: 1.390

angle: value (degrees)
- C1-C2-C3: 109.8
- C1-C2-C4: 109.9
- C1-C2-C5: 109.6
- C3-C2-C4: 109.8
- C3-C2-C5: 108.8
- C4-C2-C5: 108.9
- C2-C5-O6: 122.1
- C2-C5-C7: 117.2
- O6-C5-C7: 120.7
- C5-C7-C8: 120.3
- C7-C8-C9: 123.8
- C8-C9-O10: 110.6
- C8-C9-F11: 108.3
- O10-C9-F11: 109.6

C(/C=C\C1CC1)=C/C=C/c1ccco1:

bond: length (Å)
- C1-C2: 1.465
- C2=C3: 1.343
- C3-C4: 1.470
- C4-C5: 1.508
- C5-C6: 1.497
- C1=C7: 1.350
- C7-C8: 1.445
- C8=C9: 1.348
- C9-C10: 1.438
- C10:C11: 1.365
- C11:C12: 1.428
- C12:C13: 1.356
- C13:O14: 1.359
- C6-C4: 1.513
- O14:C10: 1.365

angle: value (degrees)
- C2-C1-C7: 126.7
- C1-C2-C3: 126.9
- C2-C3-C4: 126.8
- C3-C4-C5: 118.6
- C3-C4-C6: 118.6
- C5-C4-C6: 59.4
- C4-C5-C6: 60.5
- C5-C6-C4: 60.1
- C1-C7-C8: 125.5
- C7-C8-C9: 122.6
- C8-C9-C10: 124.7
- C9-C10-C11: 131.8
- C9-C10-O14: 118.5
- C11-C10-O14: 109.7

C(/C=C\c1ccco1)=C/C=C/C1CC1:

bond: length (Å)
- C1-C2: 1.445
- C2=C3: 1.353
- C3-C4: 1.440
- C4:C5: 1.367
- C5:C6: 1.426
- C6:C7: 1.355
- C7:O8: 1.359
- C1=C9: 1.354
- C9-C10: 1.448
- C10=C11: 1.343
- C11-C12: 1.478
- C12-C13: 1.512
- C13-C14: 1.503
- O8:C4: 1.366
- C14-C12: 1.499

angle: value (degrees)
- C2-C1-C9: 124.7
- C1-C2-C3: 127.4
- C2-C3-C4: 130.0
- C3-C4-C5: 129.6
- C3-C4-O8: 121.0
- C5-C4-O8: 109.4
- C4-C5-C6: 106.8
- C5-C6-C7: 105.9
- C6-C7-O8: 110.8
- C7-O8-C4: 107.1
- C1-C9-C10: 126.9
- C9-C10-C11: 122.5
- C10-C11-C12: 125.8
- C11-C12-C13: 119.2

FC(F)(F)OC1[C@@H](Cl)[C@@H]1Cl:

bond: length (Å)
- F1-C2: 1.316
- C2-F3: 1.335
- C2-F4: 1.333
- C2-O5: 1.349
- O5-C6: 1.400
- C6-C7: 1.499
- C7-Cl8: 1.738
- C7-C9: 1.496
- C9-Cl10: 1.743
- C9-C6: 1.498

angle: value (degrees)
- F1-C2-F3: 108.8
- F1-C2-F4: 108.7
- F1-C2-O5: 107.8
- F3-C2-F4: 106.9
- F3-C2-O5: 112.1
- F4-C2-O5: 112.4
- C2-O5-C6: 114.6
- O5-C6-C7: 116.1
- O5-C6-C9: 118.2
- C7-C6-C9: 59.9
- C6-C7-Cl8: 120.2
- C6-C7-C9: 60.0
- Cl8-C7-C9: 119.1
- C7-C9-Cl10: 119.3

C[C@@H](c1ccccc1)c1ccc([N+](=O)[O-])cc1:

bond: length (Å)
- C1-C2: 1.529
- C2-C3: 1.516
- C3:C4: 1.392
- C4:C5: 1.394
- C5:C6: 1.388
- C6:C7: 1.393
- C7:C8: 1.387
- C2-C9: 1.515
- C9:C10: 1.397
- C10:C11: 1.387
- C11:C12: 1.387
- C12-N13: 1.467
- N13=O14: 1.223
- N13-O15: 1.223
- C12:C16: 1.385
- C16:C17: 1.389
- C8:C3: 1.398
- C17:C9: 1.394

angle: value (degrees)
- C1-C2-C3: 114.0
- C1-C2-C9: 109.4
- C3-C2-C9: 111.4
- C2-C3-C4: 123.0
- C2-C3-C8: 118.5
- C4-C3-C8: 118.5
- C3-C4-C5: 120.7
- C4-C5-C6: 120.3
- C5-C6-C7: 119.5
- C6-C7-C8: 120.0
- C7-C8-C3: 121.0
- C2-C9-C10: 120.7
- C2-C9-C17: 120.3
- C10-C9-C17: 118.9